A distorted molecule, computed positions (Å) and forces (eV/Å, ±0.009). Atoms in the order of the SMILES, hydrogens last

**C=C/C=C/OCC(=C)N**

Energy above the relaxed shape: 0.310 eV

{"atoms": ["C", "C", "C", "C", "O", "C", "C", "C", "N", "H", "H", "H", "H", "H", "H", "H", "H", "H", "H", "H"],
 "positions": [[1.942, 3.222, -1.815], [0.96, 2.908, -0.96], [0.604, 1.552, -0.588], [-0.392, 1.316, 0.279], [-0.846, 0.121, 0.717], [-0.174, -1.025, 0.303], [-0.809, -2.238, 0.81], [-1.204, -3.274, 0.062], [-0.818, -2.211, 2.203], [2.544, 2.456, -2.285], [2.161, 4.251, -2.059], [0.38, 3.704, -0.507], [1.166, 0.742, -1.033], [-0.955, 2.126, 0.724], [-0.287, -1.058, -0.891], [0.876, -0.975, 0.458], [-1.607, -4.173, 0.508], [-1.107, -3.239, -1.011], [-1.015, -1.295, 2.575], [-1.412, -2.91, 2.619]],
 "forces": [[-0.003, 0.011, 0.007], [0.005, 0.003, -0.014], [-0.027, -0.078, 0.054], [0.113, -0.021, -0.064], [-0.359, 0.485, 0.978], [-0.679, 0.193, -5.271], [-0.173, -0.417, 1.123], [0.064, 0.133, -0.136], [-0.218, -0.353, 0.284], [-0.008, -0.004, -0.001], [0.005, -0.007, 0.002], [-0.005, 0.007, 0.001], [0.003, -0.011, 0.002], [-0.029, -0.029, -0.013], [0.356, -0.041, 2.212], [0.961, 0.087, 0.7], [0.014, 0.057, 0.021], [0.017, 0.013, 0.008], [-0.013, -0.02, 0.008], [-0.022, -0.007, 0.1]]}

Bond to hydrogen, length, relaxed length, force on H away from its neighbour:
C1–H10 1.082 1.082 -0.001
C1–H11 1.080 1.080 -0.006
C2–H12 1.084 1.084 0.008
C3–H13 1.082 1.082 0.009
C4–H14 1.082 1.082 -0.012
C6–H15 1.200 1.090 -2.234
C6–H16 1.063 1.094 1.056
C8–H17 1.081 1.081 -0.044
C8–H18 1.078 1.078 -0.006
N9–H19 1.008 1.008 -0.013
N9–H20 1.007 1.007 0.059